## Computed enthalpies of isomers (isolated molecules, 298.15 K)

### C5H8O3S2 (±0.5 kcal/mol)

isomer: enthalpy above the lowest of these (kcal/mol)
- O=C(O)CCSC(=O)CS: 0.0
- CC(=O)OC(=S)C[S@@](C)=O: 36.8

### C8H16P2 (±0.2 kcal/mol)

- CP(C)/C=C\C=C\P(C)C: 0.8
- CP(C)/C=C\C=C/P(C)C: 1.8
- CP(C)/C=C/C=C/P(C)C: 0.0

### C6H8ClFS (±0.19 kcal/mol)

- C=C[C@@H](Cl)S/C=C\CF: 0.0
- C=C[C@@H](Cl)S/C=C/CF: 0.0

### C12H13NO3 (±0.3 kcal/mol)

- Cc1ccc([C@@H]2COC(=O)[C@@H]2C(N)=O)cc1: 0.9
- Cc1ccc([C@@H]2COC(=O)[C@H]2C(N)=O)cc1: 0.0

### C8H16O3 (±0.2 kcal/mol)

- C=CC[C@@H](O)[C@H](O)CCCO: 0.4
- C=CC[C@@H](O)[C@@H](O)CCCO: 0.0

### C9H12O2 (±0.5 kcal/mol)

- CC#C[C@@H]1C(=O)OC[C@H]1CC: 11.4
- C#C[C@@H]1CCC[C@@H](C(=O)O)C1: 0.0

### C12H20N7OPS (±0.3 kcal/mol)

- COc1cc(NN)c([P@@](C)CN)c([C@@H](N)Nc2cnsn2)c1: 0.2
- COc1cc(NN)c([P@@](C)CN)c([C@H](N)Nc2cnsn2)c1: 0.0

### C3H5BN2O5 (±0.2 kcal/mol)

- O=C1N[C@@H]([N+](=O)[O-])[C@@H]1B(O)O: 0.7
- O=C1N[C@@H]([N+](=O)[O-])[C@H]1B(O)O: 0.0